Bond dissociation enthalpies, calculated (isolated molecules, 298.15 K, some bonds left out, ±2 kJ/mol):

CC#CNC(=O)NOC:

bond,radicals formed,bond dissociation enthalpy (kJ/mol)
C-N,[C]#CC + CONC([NH])=O,514.6
C-C,[CH3] + [C]#CNC(=O)NOC,476.2
C-H,[CH2]ONC(=O)NC#CC + [H],412.0
C-H,[CH2]C#CNC(=O)NOC + [H],378.7
N-H,CC#C[N]C(=O)NOC + [H],376.9
N-H,CC#CNC(=O)[N]OC + [H],359.7
C-N,CC#CN[C]=O + CO[NH],321.9
C-N,CC#C[NH] + CON[C]=O,320.7
N-O,CC#CNC([NH])=O + C[O],245.5
C-O,CC#CNC(=O)N[O] + [CH3],227.8

CC(=O)CNC(=O)NO:

bond,radicals formed,bond dissociation enthalpy (kJ/mol)
N-H,CC(=O)C[N]C(=O)NO + [H],439.3
C-H,[CH2]C(=O)CNC(=O)NO + [H],403.1
C-C,[CH3] + O=[C]CNC(=O)NO,363.4
C-H,CC(=O)[CH]NC(=O)NO + [H],341.0
N-H,CC(=O)CNC(=O)[N]O + [H],339.1
C-C,C[C]=O + [CH2]NC(=O)NO,328.9
C-N,CC(=O)CN[C]=O + [NH]O,323.7
O-H,CC(=O)CNC(=O)N[O] + [H],314.9
N-O,CC(=O)CNC([NH])=O + [OH],280.0